Geometry and vibrations, calculated (gas phase, Å, at the energy minimum):

O=C(CCl)CC(=O)C1CCC1, C8H11ClO2

Frequencies (harmonic, cm-1): 29, 36, 61, 74, 119, 139, 200, 224, 295, 315, 404, 468, 502, 564, 605, 694, 750, 782, 787, 836, 887, 921, 941, 942, 952, 969, 1022, 1044, 1090, 1151, 1175, 1183, 1211, 1236, 1253, 1264, 1268, 1279, 1282, 1297, 1334, 1398, 1439, 1451, 1486, 1494, 1519, 1762, 1776, 3056, 3064, 3068, 3071, 3082, 3102, 3110, 3124, 3135, 3146, 3179
Zero-point energy: 111.6 kcal/mol
Entropy at 298.15 K (vibrations below 60 cm^-1 counted as 60): 453.9 J/(mol K)
Rotational constants (GHz): 1.561, 0.584, 0.488

22
O=C(CCl)CC(=O)C1CCC1 C8H11ClO2
O -2.988 -1.404 2.078
C -2.435 -0.752 1.225
C -3.172 -0.470 -0.070
Cl -2.740 1.098 -0.801
C -1.022 -0.251 1.391
C -0.093 -0.743 0.294
O -0.435 -1.609 -0.482
C 1.245 -0.071 0.226
C 1.254 1.336 -0.445
C 2.593 0.944 -1.106
C 2.254 -0.538 -0.835
H -4.239 -0.475 0.123
H -2.906 -1.242 -0.787
H -1.005 0.841 1.402
H -0.648 -0.603 2.353
H 1.682 -0.013 1.225
H 0.451 1.416 -1.177
H 1.236 2.204 0.209
H 3.438 1.276 -0.505
H 2.748 1.247 -2.138
H 1.726 -0.995 -1.669
H 3.055 -1.196 -0.511

O=C(CCl)CC(=O)Oc1ccccc1, C10H9ClO3

Frequencies (harmonic, cm-1): 20, 26, 52, 70, 77, 104, 175, 228, 256, 276, 402, 404, 417, 468, 498, 509, 565, 618, 626, 700, 723, 750, 780, 823, 843, 852, 910, 928, 964, 980, 983, 1004, 1021, 1044, 1095, 1158, 1173, 1179, 1183, 1210, 1235, 1270, 1296, 1324, 1349, 1369, 1444, 1454, 1492, 1530, 1645, 1650, 1780, 1807, 3078, 3103, 3134, 3181, 3189, 3197, 3206, 3212, 3216
Zero-point energy: 107.6 kcal/mol
Entropy at 298.15 K (vibrations below 60 cm^-1 counted as 60): 484.2 J/(mol K)
Rotational constants (GHz): 1.391, 0.318, 0.279

23
O=C(CCl)CC(=O)Oc1ccccc1 C10H9ClO3
O 0.969 -3.101 -3.263
C 0.321 -2.271 -2.673
C -0.371 -1.173 -3.460
Cl -1.926 -0.690 -2.737
C 0.185 -2.292 -1.166
C 0.410 -0.935 -0.555
O 1.055 -0.056 -1.058
O -0.187 -0.855 0.654
C -0.086 0.362 1.334
C 0.590 0.374 2.540
C 0.639 1.558 3.269
C 0.019 2.704 2.783
C -0.655 2.668 1.566
C -0.713 1.491 0.831
H 0.268 -0.294 -3.467
H -0.553 -1.525 -4.469
H -0.806 -2.651 -0.890
H 0.923 -2.988 -0.772
H 1.062 -0.529 2.897
H 1.162 1.582 4.214
H 0.061 3.622 3.351
H -1.138 3.557 1.188
H -1.230 1.443 -0.116

O=C(CCl)CC(=O)c1ccc(Cl)cc1, C10H8Cl2O2

Frequencies (harmonic, cm-1): 16, 34, 58, 76, 88, 114, 185, 236, 248, 263, 323, 394, 413, 427, 464, 480, 516, 543, 593, 637, 720, 727, 760, 803, 833, 841, 854, 936, 960, 979, 1001, 1017, 1035, 1121, 1124, 1167, 1179, 1197, 1236, 1271, 1297, 1316, 1329, 1361, 1431, 1444, 1450, 1529, 1616, 1640, 1736, 1778, 3061, 3104, 3117, 3178, 3200, 3206, 3218, 3220
Zero-point energy: 98.8 kcal/mol
Entropy at 298.15 K (vibrations below 60 cm^-1 counted as 60): 490.1 J/(mol K)
Rotational constants (GHz): 1.351, 0.212, 0.206

22
O=C(CCl)CC(=O)c1ccc(Cl)cc1 C10H8Cl2O2
O -0.299 -3.840 1.254
C 0.287 -2.783 1.271
C 1.763 -2.771 1.622
Cl 2.291 -1.263 2.409
C -0.403 -1.483 0.931
C 0.244 -0.800 -0.260
O 1.087 -1.376 -0.918
C -0.204 0.573 -0.617
C -1.197 1.245 0.097
C -1.591 2.524 -0.275
C -0.983 3.125 -1.369
Cl -1.470 4.713 -1.839
C 0.010 2.473 -2.095
C 0.393 1.198 -1.714
H 2.330 -2.871 0.701
H 1.971 -3.599 2.291
H -0.375 -0.818 1.794
H -1.446 -1.705 0.700
H -1.675 0.780 0.946
H -2.358 3.051 0.271
H 0.466 2.964 -2.941
H 1.159 0.665 -2.259

O=C(CCl)CC(=O)c1ccccc1, C10H9ClO2

Frequencies (harmonic, cm-1): 20, 35, 60, 80, 129, 150, 201, 250, 309, 406, 407, 418, 450, 489, 515, 595, 624, 671, 701, 759, 768, 796, 840, 864, 929, 951, 972, 1000, 1014, 1017, 1018, 1050, 1105, 1166, 1176, 1179, 1199, 1237, 1272, 1298, 1334, 1350, 1364, 1444, 1450, 1484, 1530, 1630, 1648, 1736, 1776, 3062, 3105, 3118, 3179, 3186, 3194, 3202, 3210, 3215
Zero-point energy: 104.8 kcal/mol
Entropy at 298.15 K (vibrations below 60 cm^-1 counted as 60): 462.1 J/(mol K)
Rotational constants (GHz): 1.399, 0.362, 0.344

22
O=C(CCl)CC(=O)c1ccccc1 C10H9ClO2
O -2.283 -1.676 2.844
C -1.196 -1.537 2.337
C 0.040 -1.773 3.184
Cl 1.432 -2.377 2.251
C -1.037 -1.111 0.896
C -0.271 0.195 0.777
O 0.012 0.836 1.769
C 0.097 0.674 -0.584
C -0.295 -0.000 -1.741
C 0.066 0.490 -2.991
C 0.825 1.650 -3.088
C 1.221 2.325 -1.936
C 0.856 1.842 -0.689
H 0.334 -0.825 3.625
H -0.196 -2.498 3.955
H -2.032 -0.992 0.469
H -0.514 -1.890 0.339
H -0.886 -0.903 -1.677
H -0.243 -0.033 -3.884
H 1.109 2.028 -4.060
H 1.811 3.227 -2.013
H 1.149 2.350 0.218